Computed geometry (isolated molecules, Å, at the energy minimum):

**C=C/C=C(\C=C)C(=O)C1CCC1, C11H14O**

26
C=C/C=C(\C=C)C(=O)C1CCC1 C11H14O
H 0.0345 1.9035 2.5250
H 1.0125 -4.0007 2.3557
C -0.3481 0.8938 2.4540
C 0.6988 -3.2907 1.6054
H 1.1026 1.6127 -3.9511
H 1.3754 -0.6209 -2.0405
H 0.1205 -1.3823 -0.1130
H 0.0805 0.1664 -4.0255
C 0.4914 -2.0015 1.9087
H 0.6376 -1.6557 2.9226
C -0.9453 0.3398 3.5125
C -0.4212 0.6380 -1.4323
C -0.4624 1.1842 -0.0269
C -0.2375 0.2660 1.1297
C 0.0976 -1.0273 0.9104
O -0.6325 2.3737 0.1716
H -0.4554 2.6339 -2.2717
H 1.7202 1.0625 -1.5973
C 0.9870 0.3952 -2.0497
H -1.6983 1.6099 -3.0176
H -1.4103 -0.6349 3.4587
C -0.7019 1.6215 -2.5836
H 0.5497 -3.6602 0.5991
H -1.0074 0.8706 4.4513
C 0.4460 0.9624 -3.3788
H -1.0340 -0.2599 -1.5165

Rotational constants (GHz): 1.393, 0.593, 0.435

**C=C/C=C(/C=C)C(=O)CC#N, C9H9NO**

20
C=C/C=C(/C=C)C(=O)CC#N C9H9NO
H -0.0894 -2.6735 -2.7097
C 0.4917 -1.3052 -1.2170
H 1.5114 -1.2520 -1.5797
H 2.0346 1.8655 3.4740
N -0.6231 2.1468 -2.2771
O -1.7371 -0.3980 1.3607
C -1.2567 1.4231 -1.6361
C 0.2023 -0.5111 -0.0264
H -1.3997 -2.2264 -1.4945
H 3.1417 1.0692 2.2262
C -2.0420 0.5189 -0.8021
C -1.2174 -0.1772 0.2924
H 2.2184 -0.2223 0.4131
C 2.1390 1.2675 2.5815
H 0.0750 0.9847 2.3121
H -2.4945 -0.2406 -1.4398
C 1.2027 -0.0169 0.7369
C -0.3829 -2.1022 -1.8425
C 1.0685 0.7864 1.9343
H -2.8425 1.0634 -0.3066

Rotational constants (GHz): 1.352, 0.795, 0.736

**C=C/C=C(\C=C)C(=O)S(C)(=O)=O, C8H10O3S**

22
C=C/C=C(\C=C)C(=O)S(C)(=O)=O C8H10O3S
H -0.6122 -1.0125 2.5887
H -1.7050 -2.4679 -0.5446
H 3.1760 3.2200 -0.1374
O 0.7607 2.2501 -1.2459
H 0.2404 -0.2530 -1.4823
H -0.6664 -1.5339 -3.2795
H -3.0100 -0.8936 0.6814
O 0.8033 1.0965 2.0675
C -1.1627 -1.8564 -1.2518
S 1.6462 1.5377 -0.3691
C -0.3797 -0.7504 -0.7471
O 2.5609 0.5721 -0.9090
C 2.5554 2.7034 0.5917
H -1.7662 -2.9807 -2.9379
C 0.6243 0.7169 0.9354
H -2.9875 -1.4791 2.4348
C -0.3284 -0.3312 0.5415
H 3.1644 2.1767 1.3182
H 1.8680 3.3900 1.0740
C -1.2005 -2.1417 -2.5615
C -1.1343 -0.8642 1.6520
C -2.4464 -1.0989 1.5810

Rotational constants (GHz): 1.234, 0.596, 0.444

**C=C/C=C(\C=C)C(=O)[N+](=O)[O-], C7H7NO3**

18
C=C/C=C(\C=C)C(=O)[N+](=O)[O-] C7H7NO3
H -1.9903 0.0639 -2.6357
C -1.2677 -0.8679 -0.8821
H -0.5799 -1.6555 3.1306
H -1.5440 -0.6421 1.9220
H -2.8711 -1.4763 -2.1182
C 1.7521 1.0576 0.4332
C -0.1999 0.0802 -0.6561
C -0.5906 -1.0338 2.2478
H -0.0468 0.7988 -1.4532
C -2.0875 -0.7564 -1.9373
C 0.6239 0.1190 0.4184
O 2.6063 1.1651 1.2574
O 2.5495 1.6491 -1.6874
H 1.4905 -1.0849 2.0060
O 1.1653 3.0151 -0.6995
N 1.8258 1.9926 -0.7700
C 0.5445 -0.7368 1.6114
H -1.3802 -1.6878 -0.1873

Rotational constants (GHz): 1.433, 0.860, 0.595

**C=C/C=C(\C=C)C(=O)c1ccc(C#N)cc1, C14H11NO**

27
C=C/C=C(\C=C)C(=O)c1ccc(C#N)cc1 C14H11NO
C 1.1497 0.6073 -1.0332
H 3.5725 -0.7409 -1.0414
C -4.2635 -0.6391 2.5929
C -1.8495 1.7014 1.0112
H 2.6888 0.3782 -4.1237
H 4.2382 -2.3773 0.6475
H -2.7539 -2.0577 0.9239
C 2.2731 0.0606 -3.1790
H 2.2605 -1.0004 -2.9704
H 1.7310 1.9996 -2.5874
C -3.1963 -0.1375 1.7751
C -0.0516 1.4156 -0.6733
N -5.1238 -1.0439 3.2542
C -2.4871 -1.0114 0.9507
H -0.8988 -1.1995 -0.4713
H 2.6450 -2.1099 1.5449
C 1.7666 0.9510 -2.3215
C 1.6537 -0.2632 -0.1270
C 3.2891 -1.8667 0.7101
H 1.0958 -0.4218 0.7895
H -3.4406 1.8895 2.4427
C -1.1177 0.8297 0.2031
O -0.1739 2.5549 -1.0838
C -2.8781 1.2231 1.8055
C 2.9171 -0.9683 -0.2125
C -1.4456 -0.5259 0.1724
H -1.6006 2.7526 1.0009

Rotational constants (GHz): 0.994, 0.271, 0.232

**C=C/C=C(/C=O)B(O)O, C5H7BO3**

16
C=C/C=C(/C=O)B(O)O C5H7BO3
C -0.3508 1.7149 -1.3438
O -0.6751 -2.0556 -0.5954
C 0.3959 0.5791 0.6047
H 1.5207 -0.9766 3.4338
H -1.0569 -2.7627 -1.1211
H 0.7236 1.5742 0.9045
O -1.3600 -0.8336 -2.4748
C -0.2171 0.4546 -0.5988
C 1.3034 -0.2000 2.7157
B -0.7762 -0.8657 -1.2557
H 1.6106 0.8080 2.9628
H 0.0529 2.6117 -0.8423
H -1.3591 0.0734 -2.8205
O -0.8632 1.8248 -2.4453
H 0.3729 -1.4762 1.3153
C 0.6784 -0.4703 1.5609

Rotational constants (GHz): 2.467, 1.114, 0.767